## Bond strengths of C1CNC2OCCC2C1 (calculated, isolated molecules, 298.15 K, from a machine-learned potential, ±2 kJ/mol)

bond: radicals formed | bond dissociation enthalpy (kJ/mol)
- C-H: [CH]1CNC2OCCC2C1 + hydrogen atom ([H]) | 421.5
- C-H: [CH]1CCC2CCOC2N1 + hydrogen atom ([H]) | 390.0
- N-H: C1C[N]C2OCCC2C1 + hydrogen atom ([H]) | 408.1
- C-H: C1CN[C]2OCCC2C1 + hydrogen atom ([H]) | 394.5
- C-H: [CH]1CC2CCCNC2O1 + hydrogen atom ([H]) | 389.7
- C-H: [CH]1COC2NCCCC12 + hydrogen atom ([H]) | 413.1
- C-H: C1CNC2OCC[C]2C1 + hydrogen atom ([H]) | 414.2
- C-H: [CH]1CCNC2OCCC12 + hydrogen atom ([H]) | 411.9